Conformers of CC(=O)N/C=C/C(=O)OCF, calculated (isolated molecules, atoms numbered as in the SMILES, hydrogens last, machine-learned potential, ±0.4 kJ/mol):

conformer  shape                                                                                         relative energy (kJ/mol)
1          C1-C2-N4-C5 -179°; C2-N4-C5-C6 179°; C5-C6-C7-O8 180°; C6-C7-O9-C10 -176°; C7-O9-C10-F11 83°  0.0
2          C1-C2-N4-C5 -180°; C2-N4-C5-C6 -180°; C5-C6-C7-O8 0°; C6-C7-O9-C10 -177°; C7-O9-C10-F11 85°   0.0
3          C1-C2-N4-C5 0°; C2-N4-C5-C6 180°; C5-C6-C7-O8 0°; C6-C7-O9-C10 177°; C7-O9-C10-F11 -86°       0.1
4          C1-C2-N4-C5 -178°; C2-N4-C5-C6 -1°; C5-C6-C7-O8 -2°; C6-C7-O9-C10 -177°; C7-O9-C10-F11 84°    3.1
5          C1-C2-N4-C5 -178°; C2-N4-C5-C6 -180°; C5-C6-C7-O8 0°; C6-C7-O9-C10 179°; C7-O9-C10-F11 -179°  6.0